Computed geometry (gas phase, Å, at the energy minimum)

23
C6H11NO3S2
H 0.4758 -1.6256 2.5062
C 1.2892 -1.2669 0.7642
C 0.0662 -0.7468 0.0578
H -2.7433 -1.7834 -1.8305
O 1.2126 -1.1043 2.1784
H -1.3039 1.0134 0.1381
H 0.8306 2.6910 2.6308
H -1.3526 0.2863 -2.8420
H 1.0755 0.1850 -1.6855
H 1.4261 -2.3182 0.5038
S -1.3637 -1.8371 0.1223
H 1.0514 1.0063 2.5427
C -0.9972 -0.5104 -2.1888
C 0.1041 -0.0450 -1.2680
S 0.8195 1.9640 0.5514
C -2.1367 -1.0411 -1.3185
H 2.1631 -0.7051 0.4516
O 0.3166 3.2477 0.1824
H -2.7886 -0.2376 -0.9831
H -0.6031 -1.3131 -2.8126
O 2.1456 1.5885 0.1603
N 0.5879 1.8273 2.1652
C -0.2749 0.7253 -0.0262

Structure: NS(=O)(=O)[C@H]1[C@@H]2CCS[C@@]21CO

29
C8H14N2O4S
C 0.8973 -0.3224 -1.5581
H -0.9600 -1.2486 -1.9384
H -0.5696 -0.2222 2.0226
C -0.8128 0.1602 1.0276
H -1.0386 1.4228 -1.6784
C 1.0571 -0.2585 -0.0425
H 3.1286 -0.0704 0.3686
H 2.1794 -0.7556 1.7006
C 0.4222 1.0188 0.6283
S 0.2608 2.5472 -0.2813
O -0.1427 3.5450 0.6592
H -1.8343 2.6782 -0.8903
C -0.3858 -0.9092 0.0487
H -1.4806 -2.7812 -0.2823
H -2.8801 0.4360 1.7495
H -2.6864 0.5413 -0.0223
N -0.5725 -0.5015 -1.3777
H 0.9835 1.3557 1.5004
H 1.1860 0.5549 -2.1320
O -2.4953 -1.3586 0.8184
H 3.4182 -2.3480 0.4625
C -2.3130 0.0827 0.8931
O 2.5647 -2.0635 0.1328
N -0.9745 2.3852 -1.3338
H 1.3882 -1.2151 -1.9439
O 1.4790 2.6864 -1.0128
C -1.2558 -2.0494 0.4916
H -0.8715 -2.5566 1.3769
C 2.3086 -0.7539 0.6128

Structure: NS(=O)(=O)[C@H]1[C@H]2COC[C@@]23NC[C@@]13CO

33
C7H12BN5O6S2
N 4.1351 -3.3988 0.7079
O 2.6975 -3.5189 2.3734
H 1.6875 -0.2204 -2.8308
O 0.6004 -1.7967 2.2031
H 2.5961 -1.6721 -0.2433
N 3.8115 -4.4295 2.6029
O -1.0713 1.2281 -3.3414
H -1.2348 0.7477 -4.1567
H -1.4095 -0.5005 1.3196
S -2.8393 1.9594 0.8031
C 0.5507 1.6816 -1.4577
C 0.4094 -0.4706 0.2063
C -1.4786 1.1712 -0.0411
O 0.8877 -0.0649 -3.3425
C 1.0618 -1.4832 1.1386
B 0.1140 0.8956 -2.7715
H 0.0264 -1.0323 -0.6540
C 3.0132 -2.9737 1.2238
N 4.5750 -4.3074 1.6301
H -1.9521 0.5983 -0.8431
C -0.6008 2.2687 -0.6411
H 1.1904 2.5078 -1.7863
H -1.2095 2.8934 -1.2942
N 2.2225 -2.0446 0.6168
H -0.3303 0.8237 1.7481
O -3.5728 2.7049 -0.1693
S 1.6651 0.6949 -0.4113
O -2.3236 2.5745 1.9857
C -0.7298 0.2476 0.9132
H -3.8411 0.6274 2.2710
H -4.6722 0.7124 0.8109
H -0.2074 2.8911 0.1643
N -3.7710 0.6853 1.2653

Structure: NS(=O)(=O)[C@H]1C[C@H](B(O)O)S[C@@H](C(=O)Nc2nnno2)C1

35
C11H11F4N3O4S2
H -2.8685 -0.7421 -3.1395
O 1.1717 -1.3944 -4.1424
H 0.6740 5.0392 3.6380
H -1.0228 2.6535 0.7240
F -1.2418 0.4772 -1.1154
N 0.8683 0.7275 -2.9646
O -0.2444 0.3849 1.7888
N -0.2288 3.9800 2.1113
H 1.7755 0.8755 -3.3785
H 1.6166 -1.0034 -1.2221
S 0.1476 -0.6163 -3.5256
C 0.9710 2.9216 3.8785
N 0.7530 1.6914 3.4000
C -0.3444 -1.5073 -2.0606
C -0.4476 2.7603 1.6338
F 0.0409 -2.3727 2.5177
C -1.5053 -0.8963 -1.2621
H -1.6481 -2.5687 0.0580
H 1.2027 -2.7138 -1.1339
C 0.4864 4.0527 3.2385
H 0.2702 1.5377 -2.9296
H 1.5449 2.9963 4.7914
S -3.1600 -1.1429 -1.8940
C 0.8058 -1.7062 -1.0555
O -1.0536 -0.2783 -4.2251
C 0.6272 -0.0868 0.8659
H -1.9181 -1.0128 0.8695
F 0.3218 -3.7453 0.8868
C 0.0533 1.6426 2.2933
O 1.6123 0.4939 0.5202
C -1.3366 -1.5261 0.1098
F 1.9481 -2.4834 1.5201
H -0.6826 -2.4615 -2.4650
C 0.1819 -1.4561 0.3367
C 0.6293 -2.5202 1.3316

Structure: NS(=O)(=O)[C@H]1C[C@](C(=O)Oc2cnccn2)(C(F)(F)F)C[C@]1(F)S